Conformers (calculated, gas phase, atoms numbered as in the SMILES, hydrogens last, machine-learned potential, ±0.1 kcal/mol)

CC(C)(C)[C@@H]1CCN(Br)C1:

| conformer | shape | ΔE (kcal/mol) |
| --- | --- | --- |
| 1 | C1-C2-C5-C6 178° | 0.00 |
| 2 | C1-C2-C5-C6 177° | 0.62 |

C=C[C@@H](S/C=C/P(C)C)c1ccc([N+](=O)[O-])cc1:

| conformer | shape | ΔE (kcal/mol) |
| --- | --- | --- |
| 1 | C1-C2-C3-S4 114°; C2-C3-S4-C5 -61°; C3-S4-C5-C6 -160°; C5-C6-P7-C8 123°; C2-C3-C10-C11 -63° | 0.00 |
| 2 | C1-C2-C3-S4 -126°; C2-C3-S4-C5 -171°; C3-S4-C5-C6 158°; C5-C6-P7-C8 134°; C2-C3-C10-C11 108° | 0.37 |
| 3 | C1-C2-C3-S4 5°; C2-C3-S4-C5 75°; C3-S4-C5-C6 137°; C5-C6-P7-C8 21°; C2-C3-C10-C11 -29° | 0.47 |
| 4 | C1-C2-C3-S4 111°; C2-C3-S4-C5 177°; C3-S4-C5-C6 -170°; C5-C6-P7-C8 125°; C2-C3-C10-C11 115° | 0.54 |
| 5 | C1-C2-C3-S4 5°; C2-C3-S4-C5 71°; C3-S4-C5-C6 155°; C5-C6-P7-C8 134°; C2-C3-C10-C11 151° | 0.65 |

C=C[C@@H](S/C=C\P(C)C)c1ccc([N+](=O)[O-])cc1:

| conformer | shape | ΔE (kcal/mol) |
| --- | --- | --- |
| 1 | C1-C2-C3-S4 -120°; C2-C3-S4-C5 -174°; C3-S4-C5-C6 -135°; C5-C6-P7-C8 -179°; C2-C3-C10-C11 89° | 0.00 |
| 2 | C1-C2-C3-S4 117°; C2-C3-S4-C5 -63°; C3-S4-C5-C6 -180°; C5-C6-P7-C8 120°; C2-C3-C10-C11 -59° | 0.47 |
| 3 | C1-C2-C3-S4 116°; C2-C3-S4-C5 -62°; C3-S4-C5-C6 -168°; C5-C6-P7-C8 96°; C2-C3-C10-C11 120° | 0.69 |
| 4 | C1-C2-C3-S4 8°; C2-C3-S4-C5 71°; C3-S4-C5-C6 121°; C5-C6-P7-C8 78°; C2-C3-C10-C11 151° | 1.21 |
| 5 | C1-C2-C3-S4 111°; C2-C3-S4-C5 176°; C3-S4-C5-C6 -162°; C5-C6-P7-C8 84°; C2-C3-C10-C11 112° | 1.22 |

NC(=O)c1ccc([C@@H]2CO2)[nH]1:

| conformer | shape | ΔE (kcal/mol) |
| --- | --- | --- |
| 1 | H12-N1-C2-O3 8°; N1-C2-C4-C5 2°; C6-C7-C8-C9 -128° | 0.00 |
| 2 | H12-N1-C2-O3 -10°; N1-C2-C4-C5 -161°; C6-C7-C8-C9 -121° | 4.13 |
| 3 | H12-N1-C2-O3 146°; N1-C2-C4-C5 162°; C6-C7-C8-C9 55° | 6.64 |

CC(C)(C)[C@@H](CC(=O)O)c1ccccc1:

| conformer | shape | ΔE (kcal/mol) |
| --- | --- | --- |
| 1 | C1-C2-C5-C6 179°; C2-C5-C6-C7 -167°; C5-C6-C7-O8 33°; C6-C7-O9-H28 -178°; C2-C5-C10-C11 102° | 0.00 |
| 2 | C1-C2-C5-C6 -65°; C2-C5-C6-C7 178°; C5-C6-C7-O8 -129°; C6-C7-O9-H28 -179°; C2-C5-C10-C11 -84° | 0.18 |
| 3 | C1-C2-C5-C6 171°; C2-C5-C6-C7 -87°; C5-C6-C7-O8 -28°; C6-C7-O9-H28 176°; C2-C5-C10-C11 96° | 0.39 |
| 4 | C1-C2-C5-C6 175°; C2-C5-C6-C7 -79°; C5-C6-C7-O8 137°; C6-C7-O9-H28 -177°; C2-C5-C10-C11 98° | 1.35 |
| 5 | C1-C2-C5-C6 -73°; C2-C5-C6-C7 55°; C5-C6-C7-O8 76°; C6-C7-O9-H28 -178°; C2-C5-C10-C11 101° | 4.31 |

NCNC(=O)CF:

| conformer | shape | ΔE (kcal/mol) |
| --- | --- | --- |
| 1 | H8-N1-C2-N3 -61°; N1-C2-N3-C4 69°; C2-N3-C4-O5 1°; N3-C4-C6-F7 1° | 0.00 |
| 2 | H8-N1-C2-N3 -74°; N1-C2-N3-C4 76°; C2-N3-C4-O5 6°; N3-C4-C6-F7 3° | 1.46 |
| 3 | H8-N1-C2-N3 -167°; N1-C2-N3-C4 -116°; C2-N3-C4-O5 -5°; N3-C4-C6-F7 -3° | 1.76 |
| 4 | H8-N1-C2-N3 -59°; N1-C2-N3-C4 -93°; C2-N3-C4-O5 -175°; N3-C4-C6-F7 38° | 5.85 |